Bonds broken and formed (computed, gas phase, 298.15 K, bond dissociation enthalpies in kJ/mol, from a machine-learned potential, ±1.8 kJ/mol)

N#Cc1ccc(C=[N+]=[N-])cc1 + chlorine, ClCl -> N#Cc1ccc(Cl)cc1 + [N-]=[N+]=CCl
Broken: C-C in N#Cc1ccc(C=[N+]=[N-])cc1 439.3, Cl-Cl in chlorine, ClCl 242.0
Formed: C-Cl in N#Cc1ccc(Cl)cc1 404.0, C-Cl in [N-]=[N+]=CCl 306.9
ΔH = 681.3 - 710.9 = -29.6 kJ/mol

[N-]=[N+]=CC=O + hydrogen peroxide, OO -> water, O + [N-]=[N+]=CC(=O)O
Broken: H-C in [N-]=[N+]=CC=O 370.7, O-O in hydrogen peroxide, OO 209.5
Formed: H-O in water, O 496.4, C-O in [N-]=[N+]=CC(=O)O 445.0
ΔH = 580.2 - 941.4 = -361.2 kJ/mol

[N-]=[N+]=CCC(=O)O + hydrogen, [H][H] -> acetic acid, CC(=O)O + diazomethane, C=[N+]=[N-]
Broken: C-C in [N-]=[N+]=CCC(=O)O 338.4, H-H in hydrogen, [H][H] 435.4
Formed: C-H in acetic acid, CC(=O)O 412.6, C-H in diazomethane, C=[N+]=[N-] 411.5
ΔH = 773.8 - 824.1 = -50.3 kJ/mol

[N-]=[N+]=CCCO + methane, C -> methanol, CO + CCC=[N+]=[N-]
Broken: O-C in [N-]=[N+]=CCCO 398.8, C-H in methane, C 438.0
Formed: O-C in methanol, CO 384.1, C-H in CCC=[N+]=[N-] 425.4
ΔH = 836.8 - 809.5 = 27.3 kJ/mol

[N-]=[N+]=CCCl + hydrogen fluoride, F -> [N-]=[N+]=CCF + hydrogen chloride, Cl
Broken: C-Cl in [N-]=[N+]=CCCl 278.5, F-H in hydrogen fluoride, F 570.3
Formed: C-F in [N-]=[N+]=CCF 399.8, Cl-H in hydrogen chloride, Cl 431.1
ΔH = 848.8 - 830.9 = 17.9 kJ/mol